A molecule relaxed and distorted, calculated positions (Å). Atoms in the order of the SMILES, hydrogens last

C#CC[C@H]1C=C[C@@H](C#CC)C=C1:

Relaxed:
atom	x (Å)	y (Å)	z (Å)
C1	-0.607	2.825	-3.641
C2	-0.321	2.608	-2.491
C3	-0.012	2.329	-1.090
C4	-1.111	1.499	-0.391
C5	-1.265	0.158	-1.040
C6	-1.102	-1.001	-0.404
C7	-0.762	-1.113	1.058
C8	0.466	-1.900	1.248
C9	1.484	-2.530	1.394
C10	2.720	-3.289	1.568
C11	-0.633	0.235	1.716
C12	-0.798	1.388	1.070
H13	-0.846	3.026	-4.656
H14	0.116	3.273	-0.558
H15	0.933	1.788	-1.022
H16	-2.046	2.057	-0.510
H17	-1.504	0.158	-2.097
H18	-1.206	-1.934	-0.943
H19	-1.571	-1.660	1.558
H20	3.132	-3.129	2.562
H21	2.539	-4.355	1.444
H22	3.465	-2.983	0.837
H23	-0.387	0.232	2.770
H24	-0.687	2.318	1.616

4.591 eV higher:
atom	x (Å)	y (Å)	z (Å)
C1	-0.465	2.851	-3.617
C2	-0.160	2.693	-2.521
C3	-0.129	2.384	-1.076
C4	-1.172	1.552	-0.439
C5	-1.256	0.131	-0.924
C6	-1.006	-1.012	-0.365
C7	-0.834	-1.156	1.007
C8	0.447	-1.927	1.199
C9	1.499	-2.479	1.393
C10	2.546	-3.500	1.556
C11	-0.549	0.364	1.848
C12	-0.892	1.422	1.073
H13	-0.884	3.019	-4.568
H14	0.101	3.286	-0.529
H15	0.997	1.711	-0.982
H16	-2.075	2.200	-0.465
H17	-1.528	0.111	-2.122
H18	-1.212	-1.966	-0.993
H19	-1.466	-1.791	1.485
H20	3.214	-3.165	2.582
H21	2.282	-4.492	1.431
H22	3.423	-3.026	0.738
H23	-0.289	0.218	2.847
H24	-0.649	2.229	1.701